Bond dissociation enthalpies of c1ccc(C2CCCCC2)cc1 (computed, isolated molecules, 298.15 K, ±0.5 kcal/mol):

bond: radicals formed | bond dissociation enthalpy (kcal/mol)
C-H: c1ccc([C]2CCCCC2)cc1 + [H] | 88.5
C-H: [CH]1CCCCC1c1ccccc1 + [H] | 98.9
C-H: [CH]1CCCC(c2ccccc2)C1 + [H] | 98.9
C-H: [CH]1CCC(c2ccccc2)CC1 + [H] | 99.0
C-C: [c]1ccccc1 + [CH]1CCCCC1 | 102.0
C-H: [c]1ccccc1C1CCCCC1 + [H] | 111.8
C-H: [c]1cccc(C2CCCCC2)c1 + [H] | 112.3
C-H: [c]1ccc(C2CCCCC2)cc1 + [H] | 112.8